Calculated positions (nm), a relaxed molecule. Atoms in the order of the SMILES, hydrogens last

**C=C(/C=C\C=O)C1CC1**

Bonds of each atom but hydrogen, with their lengths:
C1: C2 0.1344, H10 0.1081, H11 0.1079
C2: C1 0.1344, C3 0.1465, C7 0.1487
C3: C2 0.1465, C4 0.1349, H12 0.1085
C4: C3 0.1349, C5 0.1468, H13 0.1083
C5: C4 0.1468, O6 0.1216, H14 0.1095
O6: C5 0.1216
C7: C2 0.1487, C8 0.1500, C9 0.1508, H15 0.1084
C8: C7 0.1500, C9 0.1504, H16 0.1079, H17 0.1079
C9: C7 0.1508, C8 0.1504, H18 0.1079, H19 0.1080

Angles: C1–C2–C3 117°, C1–C2–C7 121°, C3–C2–C7 122°, C2–C3–C4 132°, C3–C4–C5 129°, C4–C5–O6 121°, C2–C7–C8 121°, C2–C7–C9 120°, C8–C7–C9 60°, C7–C8–C9 60°, C7–C9–C8 60°

C3=C4 Z: C2 and C5 on the same side

19
C=C(/C=C\C=O)C1CC1
C -0.1775 0.0373 0.1383
C -0.0922 0.0057 0.0393
C -0.1183 -0.1184 -0.0341
C -0.0538 -0.1776 -0.1367
C 0.0665 -0.1339 -0.2086
O 0.1128 -0.1995 -0.2999
C 0.0234 0.0932 0.0062
C 0.0869 0.1803 0.1105
C 0.1602 0.0592 0.0597
H -0.2607 -0.0272 0.1628
H -0.1661 0.1280 0.1957
H -0.2062 -0.1709 0.0018
H -0.0935 -0.2711 -0.1743
H 0.1145 -0.0404 -0.1780
H 0.0216 0.1342 -0.0941
H 0.0482 0.1759 0.2111
H 0.1223 0.2774 0.0795
H 0.1665 -0.0259 0.1258
H 0.2456 0.0739 -0.0047